Bond dissociation enthalpy by substituent (calculated, gas phase, 298.15 K, machine-learned potential, ±0.5 kcal/mol)

substituent,molecule,product,bond dissociation enthalpy (kcal/mol)
trifluoromethyl,C=CCCC(CN)C(F)(F)F,C=CCC[CH]C(F)(F)F + [CH2]N,82.0
fluoro,C=CCCC(F)CN,C=CCC[CH]F + [CH2]N,85.2
vinyl,C=CCCC(C=C)CN,C=C[CH]CCC=C + [CH2]N,68.3
trimethylsilyl,C=CCCC(CN)[Si](C)(C)C,C=CCC[CH][Si](C)(C)C + [CH2]N,77.4
aminomethyl,C=CCCC(CN)CN,C=CCC[CH]CN + [CH2]N,80.9
H,C=CCCCCN,[CH2]CCC=C + [CH2]N,81.8